Calculated positions (Å), relaxed positions (Å), forces (eV/Å, ±0.009) and work on the way back, half of force times distance (eV), a distorted molecule. Atoms in the order of the SMILES, hydrogens last

CP(C)/C=N\C(=O)Cc1ccc(C(F)(F)F)cc1

atom x y z x0 y0 z0 Fx Fy Fz work
C1 -0.66 0.62 -3.69 -0.66 0.62 -3.69 -0.01 -0.02 0.00 0.00
P2 -0.47 0.19 -1.91 -0.47 0.19 -1.91 -0.01 0.00 -0.01 0.00
C3 0.33 -1.45 -2.07 0.33 -1.45 -2.07 0.00 0.01 0.03 0.00
C4 1.08 1.16 -1.65 1.08 1.16 -1.65 0.02 0.01 -0.01 0.00
N5 1.20 2.24 -0.98 1.20 2.24 -0.98 -0.03 0.01 0.01 0.00
C6 0.07 2.80 -0.34 0.07 2.80 -0.34 0.03 -0.02 -0.01 0.00
O7 -0.77 3.42 -0.94 -0.77 3.42 -0.94 0.00 0.00 0.00 0.00
C8 0.09 2.64 1.17 0.09 2.64 1.17 -0.03 0.02 -0.01 0.00
C9 -0.01 1.18 1.55 -0.01 1.18 1.55 -0.02 0.00 0.00 0.00
C10 1.13 0.41 1.74 1.13 0.41 1.74 0.05 0.00 0.01 0.00
C11 1.04 -0.94 2.02 1.04 -0.94 2.02 -0.02 0.12 -0.03 0.00
C12 -0.22 -1.54 2.10 -0.22 -1.54 2.10 0.62 0.30 -0.15 0.00
C13 -0.30 -3.02 2.35 -0.30 -3.02 2.35 7.58 3.07 -1.75 0.00
F14 0.12 -3.72 1.28 0.12 -3.72 1.28 0.85 -0.25 -0.81 0.00
F15 0.48 -3.39 3.37 0.48 -3.39 3.37 1.08 -0.06 0.51 0.00
F16 -1.39 -3.37 2.59 -1.54 -3.42 2.62 -10.13 -3.17 2.21 0.87
C17 -1.37 -0.79 1.92 -1.37 -0.79 1.92 0.11 -0.03 0.02 0.00
C18 -1.26 0.57 1.64 -1.26 0.57 1.64 -0.04 -0.02 0.01 0.00
H19 -1.43 -0.03 -4.12 -1.43 -0.03 -4.12 0.02 0.01 0.01 0.00
H20 -1.00 1.65 -3.78 -1.00 1.65 -3.78 0.00 0.00 0.00 0.00
H21 0.26 0.49 -4.25 0.26 0.49 -4.25 0.00 0.00 0.00 0.00
H22 1.19 -1.44 -2.74 1.19 -1.44 -2.74 0.01 0.00 0.00 0.00
H23 0.64 -1.80 -1.09 0.64 -1.80 -1.09 0.00 0.00 -0.02 0.00
H24 -0.40 -2.16 -2.46 -0.40 -2.16 -2.46 -0.01 -0.01 0.00 0.00
H25 1.99 0.80 -2.14 1.99 0.80 -2.14 0.00 0.00 0.01 0.00
H26 1.01 3.06 1.55 1.01 3.06 1.55 0.01 0.01 0.00 0.00
H27 -0.76 3.21 1.56 -0.76 3.21 1.56 0.01 -0.01 0.00 0.00
H28 2.11 0.88 1.67 2.11 0.88 1.67 0.00 0.01 0.00 0.00
H29 1.93 -1.53 2.17 1.93 -1.53 2.17 -0.03 0.00 0.00 0.00
H30 -2.34 -1.25 1.99 -2.34 -1.25 1.99 -0.05 0.01 -0.01 0.00
H31 -2.16 1.16 1.48 -2.16 1.16 1.48 0.01 0.01 0.00 0.00

Sum of the work: 0.87 eV. Energy above the relaxed shape: 0.73 eV